**Tautomeric equilibria (calculated, isolated molecules, 298.15 K, ±0.02 eV)**

| tautomer A | tautomer B | ΔH (A to B) (eV) | ΔG (A to B) (eV) |
| --- | --- | --- | --- |
| N#CCC=CC(N)=O | N#CCC=CC(=N)O | 0.491 | 0.526 |
| NCC(O)C(=O)OC[N+](=O)[O-] | NCC(=O)C(O)OC[N+](=O)[O-] | 0.536 | 0.480 |
| NCC(O)C(=O)OC[N+](=O)[O-] | N=CC(O)C(O)OC=[N+]([O-])O | 1.263 | 1.247 |
| NCC(O)C(=O)OC[N+](=O)[O-] | NCC(O)=C(O)OC[N+](=O)[O-] | 1.039 | 1.026 |
| NCC(O)C(=O)OC[N+](=O)[O-] | N=CC(O)C(O)OC[N+](=O)[O-] | 0.749 | 0.729 |
| CCC(=O)c1cccc(N)c1 | CC=C(O)c1cccc(N)c1 | 0.507 | 0.484 |